Calculated conformers (gas phase, atoms numbered as in the SMILES, hydrogens last, machine-learned potential, ±0.1 kcal/mol):

C=CC[C@H](C=C)OC/C=C\NC(C)=O:

conformer: shape | ΔE (kcal/mol)
- 1: C1-C2-C3-C4 -116°; C2-C3-C4-C5 -66°; C3-C4-C5-C6 119°; C3-C4-O7-C8 -78°; C4-O7-C8-C9 -67°; hydrogen bond N11-H···O7 2.07 Å | 0.00
- 2: C1-C2-C3-C4 -126°; C2-C3-C4-C5 64°; C3-C4-C5-C6 -119°; C3-C4-O7-C8 -70°; C4-O7-C8-C9 -65°; hydrogen bond N11-H···O7 2.09 Å | 0.24
- 3: C1-C2-C3-C4 -117°; C2-C3-C4-C5 66°; C3-C4-C5-C6 -132°; C3-C4-O7-C8 -79°; C4-O7-C8-C9 173°; hydrogen bond N11-H···O7 1.97 Å | 0.94
- 4: C1-C2-C3-C4 5°; C2-C3-C4-C5 69°; C3-C4-C5-C6 -128°; C3-C4-O7-C8 -135°; C4-O7-C8-C9 77°; hydrogen bond N11-H···O7 2.06 Å | 1.62
- 5: C1-C2-C3-C4 104°; C2-C3-C4-C5 175°; C3-C4-C5-C6 3°; C3-C4-O7-C8 71°; C4-O7-C8-C9 -170°; hydrogen bond N11-H···O7 2.00 Å | 2.00

C=CC[C@H](C=C)OC/C=C/SC:

- 1: C1-C2-C3-C4 -123°; C2-C3-C4-C5 -175°; C3-C4-C5-C6 118°; C3-C4-O7-C8 -172°; C4-O7-C8-C9 66° | 0.00
- 2: C1-C2-C3-C4 -117°; C2-C3-C4-C5 -63°; C3-C4-C5-C6 119°; C3-C4-O7-C8 -168°; C4-O7-C8-C9 176° | 0.41
- 3: C1-C2-C3-C4 -122°; C2-C3-C4-C5 -178°; C3-C4-C5-C6 119°; C3-C4-O7-C8 -170°; C4-O7-C8-C9 172° | 0.44
- 4: C1-C2-C3-C4 -119°; C2-C3-C4-C5 -65°; C3-C4-C5-C6 116°; C3-C4-O7-C8 -170°; C4-O7-C8-C9 -179° | 0.54
- 5: C1-C2-C3-C4 -119°; C2-C3-C4-C5 -173°; C3-C4-C5-C6 -108°; C3-C4-O7-C8 -158°; C4-O7-C8-C9 -178° | 0.84

C=CC[C@H](C=C)OC/C=C\SC:

- 1: C1-C2-C3-C4 119°; C2-C3-C4-C5 -177°; C3-C4-C5-C6 126°; C3-C4-O7-C8 -162°; C4-O7-C8-C9 74° | 0.00
- 2: C1-C2-C3-C4 120°; C2-C3-C4-C5 -173°; C3-C4-C5-C6 -109°; C3-C4-O7-C8 -158°; C4-O7-C8-C9 -180° | 1.10
- 3: C1-C2-C3-C4 -117°; C2-C3-C4-C5 -64°; C3-C4-C5-C6 118°; C3-C4-O7-C8 -167°; C4-O7-C8-C9 -177° | 1.14
- 4: C1-C2-C3-C4 -112°; C2-C3-C4-C5 -69°; C3-C4-C5-C6 109°; C3-C4-O7-C8 -76°; C4-O7-C8-C9 -67° | 1.44
- 5: C1-C2-C3-C4 119°; C2-C3-C4-C5 -176°; C3-C4-C5-C6 120°; C3-C4-O7-C8 -162°; C4-O7-C8-C9 83° | 1.63

C=CC[C@H](C=C)OC/C=C\[Si](C)(C)C:

- 1: C1-C2-C3-C4 -117°; C2-C3-C4-C5 58°; C3-C4-C5-C6 119°; C3-C4-O7-C8 -163°; C4-O7-C8-C9 179° | 0.00
- 2: C1-C2-C3-C4 -119°; C2-C3-C4-C5 -174°; C3-C4-C5-C6 122°; C3-C4-O7-C8 -164°; C4-O7-C8-C9 -178° | 0.35
- 3: C1-C2-C3-C4 -121°; C2-C3-C4-C5 62°; C3-C4-C5-C6 120°; C3-C4-O7-C8 -166°; C4-O7-C8-C9 -177° | 0.47
- 4: C1-C2-C3-C4 118°; C2-C3-C4-C5 -64°; C3-C4-C5-C6 -108°; C3-C4-O7-C8 -157°; C4-O7-C8-C9 -173° | 1.22
- 5: C1-C2-C3-C4 -117°; C2-C3-C4-C5 -63°; C3-C4-C5-C6 119°; C3-C4-O7-C8 -166°; C4-O7-C8-C9 85° | 1.57

C=CC[C@H](C=C)OC/C=C/c1ccc(C#N)cc1:

- 1: C1-C2-C3-C4 -118°; C2-C3-C4-C5 -170°; C3-C4-C5-C6 121°; C3-C4-O7-C8 -165°; C4-O7-C8-C9 83° | 0.00
- 2: C1-C2-C3-C4 -120°; C2-C3-C4-C5 61°; C3-C4-C5-C6 118°; C3-C4-O7-C8 -169°; C4-O7-C8-C9 175° | 0.75
- 3: C1-C2-C3-C4 121°; C2-C3-C4-C5 -64°; C3-C4-C5-C6 123°; C3-C4-O7-C8 -169°; C4-O7-C8-C9 179° | 1.00
- 4: C1-C2-C3-C4 115°; C2-C3-C4-C5 59°; C3-C4-C5-C6 115°; C3-C4-O7-C8 -167°; C4-O7-C8-C9 178° | 1.90
- 5: C1-C2-C3-C4 -108°; C2-C3-C4-C5 -63°; C3-C4-C5-C6 -120°; C3-C4-O7-C8 -85°; C4-O7-C8-C9 -72° | 2.12